Computed proton affinities (gas phase, 298.15 K, ±2 kJ/mol):

C=CS(=O)(=O)CCOc1ccccc1:

ion formed: atom; proton affinity (kJ/mol)
C=CS(=O)(=O)CC[OH+]c1ccccc1: O; 851.2
C=CS(=O)(=[OH+])CCOc1ccccc1: O; 845.5

CC(C)(C)CC(=O)ON=CCCO:

CC(C)(C)CC(=O)O[NH+]=CCCO: N; 913.0
CC(C)(C)CC(=[OH+])ON=CCCO: O; 885.5
CC(C)(C)CC(=O)[OH+]N=CCCO: O; 817.2

CC(=O)NC1CCNC2CCCCC21CCCc1ccno1:

CC(=O)NC1CC[NH2+]C2CCCCC12CCCc1ccno1: N; 988.9
CC(=[OH+])NC1CCNC2CCCCC21CCCc1ccno1: O; 954.2
CC(=O)NC1CCNC2CCCCC21CCCc1cc[nH+]o1: N; 918.3